**Calculated conformers (gas phase, atoms numbered as in the SMILES, hydrogens last, ±0.4 kJ/mol)**

CC(C)(C)CC(=O)C(=O)CCN:

conformer: shape | energy above the lowest (kJ/mol)
1: C1-C2-C5-C6 61°; C2-C5-C6-O7 86°; C5-C6-C8-O9 -6°; C6-C8-C10-C11 -96°; C8-C10-C11-N12 56° | 0.00
2: C1-C2-C5-C6 -53°; C2-C5-C6-O7 -82°; C5-C6-C8-O9 6°; C6-C8-C10-C11 -179°; C8-C10-C11-N12 66° | 1.15
3: C1-C2-C5-C6 -60°; C2-C5-C6-O7 -2°; C5-C6-C8-O9 27°; C6-C8-C10-C11 88°; C8-C10-C11-N12 -52° | 1.89
4: C1-C2-C5-C6 179°; C2-C5-C6-O7 3°; C5-C6-C8-O9 -7°; C6-C8-C10-C11 -177°; C8-C10-C11-N12 65° | 2.77
5: C1-C2-C5-C6 -54°; C2-C5-C6-O7 -84°; C5-C6-C8-O9 8°; C6-C8-C10-C11 175°; C8-C10-C11-N12 -66° | 3.41

Fc1ccc([C@H](F)Cc2ccccc2)cc1:

1: C4-C5-C6-F7 37°; C5-C6-C8-C9 -64°; C6-C8-C9-C10 -81° | 0.00
2: C4-C5-C6-F7 32°; C5-C6-C8-C9 56°; C6-C8-C9-C10 -96° | 1.46
3: C4-C5-C6-F7 -156°; C5-C6-C8-C9 55°; C6-C8-C9-C10 -96° | 1.57
4: C4-C5-C6-F7 37°; C5-C6-C8-C9 -176°; C6-C8-C9-C10 95° | 4.90

NCCOS(=O)(=O)O:

1: H9-N1-C2-C3 178°; N1-C2-C3-O4 68°; C2-C3-O4-S5 -82°; C3-O4-S5-O6 -160°; O4-S5-O8-H15 -61°; hydrogen bond O8-H···N1 1.68 Å | 0.00
2: H9-N1-C2-C3 56°; N1-C2-C3-O4 39°; C2-C3-O4-S5 57°; C3-O4-S5-O6 154°; O4-S5-O8-H15 35°; hydrogen bond O8-H···N1 1.67 Å | 11.80
3: H9-N1-C2-C3 70°; N1-C2-C3-O4 -64°; C2-C3-O4-S5 176°; C3-O4-S5-O6 176°; O4-S5-O8-H15 -81° | 29.82
4: H9-N1-C2-C3 178°; N1-C2-C3-O4 66°; C2-C3-O4-S5 -179°; C3-O4-S5-O6 174°; O4-S5-O8-H15 -85° | 31.69
5: H9-N1-C2-C3 -59°; N1-C2-C3-O4 62°; C2-C3-O4-S5 -177°; C3-O4-S5-O6 -175°; O4-S5-O8-H15 86° | 32.31

CSC[C@H](C#N)P(C)C:

1: C1-S2-C3-C4 87°; S2-C3-C4-C5 -66°; C3-C4-P7-C8 177° | 0.00
2: C1-S2-C3-C4 -72°; S2-C3-C4-C5 -65°; C3-C4-P7-C8 175° | 2.23
3: C1-S2-C3-C4 -79°; S2-C3-C4-C5 72°; C3-C4-P7-C8 94° | 2.65
4: C1-S2-C3-C4 179°; S2-C3-C4-C5 -68°; C3-C4-P7-C8 74° | 4.83
5: C1-S2-C3-C4 -94°; S2-C3-C4-C5 -169°; C3-C4-P7-C8 176° | 5.13

C[Si](C)(C)/C=C/C=N\c1ccco1:

1: C1-Si2-C5-C6 -119°; C5-C6-C7-N8 180°; C7-N8-C9-C10 180° | 0.00
2: C1-Si2-C5-C6 177°; C5-C6-C7-N8 -179°; C7-N8-C9-C10 180° | 4.65

C#CCO[SiH2]CC(=O)O:

1: C2-C3-O4-Si5 -159°; C3-O4-Si5-C6 -74°; O4-Si5-C6-C7 76°; Si5-C6-C7-O8 -73°; C6-C7-O9-H17 -177° | 0.00
2: C2-C3-O4-Si5 -162°; C3-O4-Si5-C6 -56°; O4-Si5-C6-C7 -44°; Si5-C6-C7-O8 91°; C6-C7-O9-H17 177° | 0.99
3: C2-C3-O4-Si5 -86°; C3-O4-Si5-C6 87°; O4-Si5-C6-C7 -60°; Si5-C6-C7-O8 127°; C6-C7-O9-H17 179° | 1.54
4: C2-C3-O4-Si5 77°; C3-O4-Si5-C6 -78°; O4-Si5-C6-C7 -176°; Si5-C6-C7-O8 -3°; C6-C7-O9-H17 180° | 3.50
5: C2-C3-O4-Si5 -75°; C3-O4-Si5-C6 -121°; O4-Si5-C6-C7 55°; Si5-C6-C7-O8 -101°; C6-C7-O9-H17 -179° | 4.43